Calculated bond dissociation enthalpy by substituent (gas phase, 298.15 K, ±0.6 kcal/mol):

substituent	molecule	product	bond dissociation enthalpy (kcal/mol)
vinyl	C=CCCCCCNC(C)=O	[CH2]C=C + [CH2]CCCNC(C)=O	74.3
ethynyl	C#CCCCCCNC(C)=O	C#C[CH2] + [CH2]CCCNC(C)=O	78.7
amino	CC(=O)NCCCCCN	[CH2]CCCNC(C)=O + [CH2]N	81.8
acetyl	CC(=O)CCCCCNC(C)=O	[CH2]C(C)=O + [CH2]CCCNC(C)=O	85.8
acetamido	CC(=O)NCCCCCNC(C)=O	[CH2]NC(C)=O + [CH2]CCCNC(C)=O	85.9
cyclopropyl	CC(=O)NCCCCCC1CC1	[CH2]CCCNC(C)=O + [CH2]C1CC1	86.3
methyl	CCCCCCNC(C)=O	[CH2]C + [CH2]CCCNC(C)=O	88.7
benzyl	CC(=O)NCCCCCCc1ccccc1	[CH2]CCCNC(C)=O + [CH2]Cc1ccccc1	90.4
acetoxy	CC(=O)NCCCCCOC(C)=O	[CH2]CCCNC(C)=O + [CH2]OC(C)=O	90.9
aminomethyl	CC(=O)NCCCCCCN	[CH2]CCCNC(C)=O + [CH2]CN	91.4
fluoro	CC(=O)NCCCCCF	[CH2]CCCNC(C)=O + [CH2]F	91.9
trifluoromethyl	CC(=O)NCCCCCC(F)(F)F	[CH2]CCCNC(C)=O + [CH2]C(F)(F)F	92.8